## Calculated effects of one substituent (gas phase, 298.15 K, machine-learned potential, ±0.02 eV)

### Bond dissociation enthalpy

substituent,molecule,product,bond dissociation enthalpy (eV)
phenoxy,C#CCC1CCC=C1Oc1ccccc1,C#CCC1CC[C]=C1Oc1ccccc1 + [H],5.007
H,C#CCC1C=CCC1,C#CCC1C=[C]CC1 + [H],4.932
methylsulfonyl,C#CCC1CCC=C1S(C)(=O)=O,C#CCC1CC[C]=C1S(C)(=O)=O + [H],4.999
methyl,C#CCC1CCC=C1C,C#CCC1CC[C]=C1C + [H],4.937
vinyl,C#CCC1CCC=C1C=C,C#CCC1CC[C]=C1C=C + [H],4.940
fluoro,C#CCC1CCC=C1F,C#CCC1CC[C]=C1F + [H],5.047

### Deprotonation enthalpy

substituent,molecule,product,deprotonation enthalpy (eV)
nitro,O=[N+]([O-])C1CN1,O=[N+]([O-])[C-]1CN1,15.967
methoxycarbonyl,COC(=O)C1CN1,COC(=O)[C-]1CN1,16.722
formyl,O=CC1CN1,O=C[C-]1CN1,16.383
acetyl,CC(=O)C1CN1,CC(=O)[C-]1CN1,16.517
carbamoyl,NC(=O)C1CN1,NC(=O)[C-]1CN1,16.719
carboxy,O=C(O)C1CN1,O=C(O)[C-]1CN1,16.644
cyano,N#CC1CN1,N#C[C-]1CN1,16.260
methylsulfonyl,CS(=O)(=O)C1CN1,CS(=O)(=O)[C-]1CN1,16.081